## Reaction energies (calculated, isolated molecules, 298.15 K, machine-learned potential, ±0.03 eV)

| reaction | ΔH (eV) | ΔG (eV) |
| --- | --- | --- |
| COC(O)(CC(F)(F)F)SC + ClCl (chlorine) ⇌ CSC(O)(CC(F)(F)F)OCCl + Cl (hydrogen chloride) | -1.295 | -1.252 |